Computed reaction enthalpies from bond strengths (gas phase, 298.15 K, bond dissociation enthalpies in kJ/mol, machine-learned potential, ±2 kJ/mol)

C#CCC(=C=O)C#N + C (methane) -> CC#CCC(=C=O)C#N + [H][H] (hydrogen); broken C-H in C#CCC(=C=O)C#N 560, C-H in C (methane) 438; formed C-C in CC#CCC(=C=O)C#N 531, H-H in [H][H] (hydrogen) 435; ΔH 998 - 966 = 32 kJ/mol

C#CCC(=C=O)C=O + [H][H] (hydrogen) -> C=O (formaldehyde) + C#CCC=C=O; broken C-C in C#CCC(=C=O)C=O 383, H-H in [H][H] (hydrogen) 435; formed C-H in C=O (formaldehyde) 368, C-H in C#CCC=C=O 429; ΔH 818 - 797 = 21 kJ/mol